One bond to hydrogen stretched or pressed: calculated positions (Å) and forces (eV/Å, ±0.009); atoms in the order of the SMILES, hydrogens last

| molecule | bond | relaxed length (Å) | length (Å) | force on H, away from its neighbour (eV/Å) | energy above the relaxed shape (eV) |
| --- | --- | --- | --- | --- | --- |
| COc1ccc(NC(=S)NS(C)(=O)=O)cc1 | C5–H21 | 1.083 | 1.192 | -2.773 | 0.168 |
| CN(C)[C@@H]1[C@H]2CCC[C@H]21 | C4–H16 | 1.094 | 1.422 | -4.094 | 0.930 |

COc1ccc(NC(=S)NS(C)(=O)=O)cc1:

C1: at (0.769, 2.824, 4.297); force (0.008, 0.029, -0.031)
O2: at (0.567, 1.443, 4.068); force (-0.008, -0.040, -0.004)
C3: at (0.233, 1.071, 2.806); force (0.003, 0.048, -0.013)
C4: at (0.031, -0.297, 2.608); force (-0.007, -0.142, 0.036)
C5: at (-0.308, -0.770, 1.358); force (-0.368, -2.492, -0.346)
C6: at (-0.456, 0.107, 0.274); force (-0.034, -0.134, -0.032)
N7: at (-0.816, -0.504, -0.946); force (0.004, 0.048, -0.043)
C8: at (-0.914, -0.017, -2.189); force (-0.007, -0.012, 0.000)
S9: at (-0.760, 1.535, -2.730); force (0.002, 0.004, -0.002)
N10: at (-1.227, -1.018, -3.142); force (0.016, -0.002, -0.009)
S11: at (-0.545, -2.524, -3.190); force (-0.017, 0.029, 0.018)
C12: at (1.183, -2.228, -3.349); force (0.025, 0.013, 0.000)
O13: at (-1.028, -3.124, -4.384); force (0.000, -0.004, -0.008)
O14: at (-0.764, -3.129, -1.912); force (-0.004, -0.011, 0.003)
C15: at (-0.261, 1.467, 0.471); force (0.007, -0.011, 0.024)
C16: at (0.086, 1.945, 1.736); force (0.008, 0.014, 0.001)
H17: at (1.025, 2.919, 5.345); force (0.001, -0.003, 0.019)
H18: at (-0.137, 3.395, 4.089); force (0.002, -0.004, 0.001)
H19: at (1.588, 3.208, 3.686); force (-0.009, -0.006, 0.007)
H20: at (0.144, -0.969, 3.447); force (0.000, 0.018, -0.018)
H21: at (-0.479, -1.938, 1.196); force (0.399, 2.719, 0.368)
H22: at (-0.993, -1.499, -0.870); force (0.001, -0.024, 0.021)
H23: at (-1.355, -0.623, -4.065); force (0.002, -0.004, 0.015)
H24: at (1.514, -1.627, -2.504); force (-0.010, -0.012, -0.007)
H25: at (1.363, -1.714, -4.288); force (-0.001, -0.004, 0.001)
H26: at (1.672, -3.199, -3.339); force (-0.005, 0.002, 0.001)
H27: at (-0.378, 2.156, -0.348); force (-0.005, -0.011, 0.004)
H28: at (0.232, 3.007, 1.861); force (-0.005, -0.009, -0.003)

CN(C)[C@@H]1[C@H]2CCC[C@H]21:

C1: at (1.370, 0.951, -2.086); force (0.021, 0.062, -0.015)
N2: at (1.275, -0.169, -1.166); force (-0.743, 0.064, 0.029)
C3: at (1.235, -1.426, -1.892); force (0.041, -0.106, -0.012)
C4: at (0.125, -0.035, -0.321); force (-2.592, 0.022, -1.647)
C5: at (0.284, 0.820, 0.900); force (-0.224, 0.065, -0.191)
C6: at (-0.970, 1.408, 1.510); force (-0.020, -0.016, 0.063)
C7: at (-1.967, 0.238, 1.562); force (-0.067, 0.012, 0.005)
C8: at (-1.102, -1.024, 1.718); force (0.004, 0.046, 0.027)
C9: at (0.201, -0.686, 1.028); force (-0.223, -0.091, -0.174)
H10: at (0.511, 0.999, -2.775); force (-0.003, -0.038, 0.054)
H11: at (2.277, 0.861, -2.680); force (0.032, -0.009, 0.005)
H12: at (1.410, 1.881, -1.523); force (0.000, -0.001, -0.004)
H13: at (2.142, -1.536, -2.484); force (0.020, 0.008, 0.006)
H14: at (0.370, -1.490, -2.569); force (-0.003, 0.049, 0.041)
H15: at (1.178, -2.252, -1.185); force (-0.002, 0.010, -0.007)
H16: at (-1.131, -0.021, -0.988); force (3.661, -0.051, 1.834)
H17: at (1.233, 1.322, 1.018); force (0.010, 0.044, -0.024)
H18: at (-0.743, 1.757, 2.520); force (0.007, -0.006, -0.009)
H19: at (-1.364, 2.257, 0.950); force (0.017, -0.013, -0.024)
H20: at (-2.694, 0.346, 2.365); force (0.020, 0.000, 0.024)
H21: at (-2.528, 0.188, 0.630); force (0.028, 0.004, 0.045)
H22: at (-1.590, -1.908, 1.305); force (0.011, -0.005, -0.023)
H23: at (-0.904, -1.219, 2.774); force (0.008, -0.005, 0.010)
H24: at (1.092, -1.261, 1.234); force (-0.001, -0.044, -0.011)